Computed conformers of CC(C)[C@@H]1CC[C@@H](C#C[N+](=O)[O-])CN1 (gas phase, atoms numbered as in the SMILES, hydrogens last, ±0.004 eV):

conformer  shape                                                        energy above the lowest (eV)
1          C1-C2-C4-C5 -58°; C2 on C4 equatorial; C8 on C7 equatorial   0.000
2          C1-C2-C4-C5 -52°; C2 on C4 equatorial; C8 on C7 equatorial   0.032
3          C1-C2-C4-C5 -166°; C2 on C4 equatorial; C8 on C7 equatorial  0.041
4          C1-C2-C4-C5 -51°                                             0.243
5          C1-C2-C4-C5 58°                                              0.256